Computed conformers (gas phase, atoms numbered as in the SMILES, hydrogens last, machine-learned potential, ±0.1 kcal/mol)

**C=CCCC(=O)OC(C)=O**

conformer,shape,relative energy (kcal/mol)
1,C1-C2-C3-C4 115°; C2-C3-C4-C5 -58°; C3-C4-C5-O6 125°; C4-C5-O7-C8 168°; C5-O7-C8-C9 -36°,0.00
2,C1-C2-C3-C4 115°; C2-C3-C4-C5 68°; C3-C4-C5-O6 8°; C4-C5-O7-C8 172°; C5-O7-C8-C9 -40°,0.42
3,C1-C2-C3-C4 116°; C2-C3-C4-C5 66°; C3-C4-C5-O6 20°; C4-C5-O7-C8 -39°; C5-O7-C8-C9 171°,0.48
4,C1-C2-C3-C4 118°; C2-C3-C4-C5 176°; C3-C4-C5-O6 -3°; C4-C5-O7-C8 -172°; C5-O7-C8-C9 39°,0.61
5,C1-C2-C3-C4 117°; C2-C3-C4-C5 -179°; C3-C4-C5-O6 52°; C4-C5-O7-C8 59°; C5-O7-C8-C9 -175°,0.87

**O=C(CCc1ccccc1)C(F)(F)F**

conformer,shape,relative energy (kcal/mol)
1,O1-C2-C3-C4 21°; C2-C3-C4-C5 72°; C3-C4-C5-C6 -96°; O1-C2-C11-F12 129°,0.00
2,O1-C2-C3-C4 21°; C2-C3-C4-C5 72°; C3-C4-C5-C6 79°; O1-C2-C11-F12 13°,0.02
3,O1-C2-C3-C4 1°; C2-C3-C4-C5 -180°; C3-C4-C5-C6 89°; O1-C2-C11-F12 0°,0.15
4,O1-C2-C3-C4 76°; C2-C3-C4-C5 -178°; C3-C4-C5-C6 90°; O1-C2-C11-F12 -5°,1.02

**CS[C@@H]1C(=O)OC[C@H]1c1ccc(N)cc1**

conformer,shape,relative energy (kcal/mol)
1,C1-S2-C3-C4 -63°; C7-C8-C9-C10 35°; C11-C12-N13-H25 -26°,0.00
2,C1-S2-C3-C4 -72°; C7-C8-C9-C10 59°; C11-C12-N13-H25 157°,0.93
3,C1-S2-C3-C4 48°; C7-C8-C9-C10 -126°; C11-C12-N13-H25 26°,1.40
4,C1-S2-C3-C4 -70°; C7-C8-C9-C10 117°; C11-C12-N13-H25 -26°,1.76
5,C1-S2-C3-C4 -166°; C7-C8-C9-C10 61°; C11-C12-N13-H25 -26°,1.89

**CP(C)C[Si](C)(C)[C@@H]1CC[C@@H]1S(=O)(=O)c1ccc[nH]1**

conformer,shape,relative energy (kcal/mol)
1,C1-P2-C4-Si5 -160°; P2-C4-Si5-C6 -59°; C4-Si5-C8-C9 168°; C10-C11-S12-O13 -45°; C11-S12-C15-C16 78°,0.00
2,C1-P2-C4-Si5 -168°; P2-C4-Si5-C6 -36°; C4-Si5-C8-C9 167°; C10-C11-S12-O13 -179°; C11-S12-C15-C16 -79°,0.32
3,C1-P2-C4-Si5 -172°; P2-C4-Si5-C6 178°; C4-Si5-C8-C9 177°; C10-C11-S12-O13 -172°; C11-S12-C15-C16 -84°,0.65
4,C1-P2-C4-Si5 -87°; P2-C4-Si5-C6 53°; C4-Si5-C8-C9 -62°; C10-C11-S12-O13 -171°; C11-S12-C15-C16 75°,1.04
5,C1-P2-C4-Si5 88°; P2-C4-Si5-C6 70°; C4-Si5-C8-C9 175°; C10-C11-S12-O13 -74°; C11-S12-C15-C16 73°,1.45

**CP(C)C[Si](C)(C)[C@@H]1CC[C@H]1S(=O)(=O)c1ccc[nH]1**

conformer,shape,relative energy (kcal/mol)
1,C1-P2-C4-Si5 -85°; P2-C4-Si5-C6 -180°; C4-Si5-C8-C9 83°; C10-C11-S12-O13 60°; C11-S12-C15-C16 70°,0.00
2,C1-P2-C4-Si5 87°; P2-C4-Si5-C6 73°; C4-Si5-C8-C9 -172°; C10-C11-S12-O13 49°; C11-S12-C15-C16 80°,0.65
3,C1-P2-C4-Si5 175°; P2-C4-Si5-C6 171°; C4-Si5-C8-C9 60°; C10-C11-S12-O13 -76°; C11-S12-C15-C16 78°,0.85
4,C1-P2-C4-Si5 -87°; P2-C4-Si5-C6 53°; C4-Si5-C8-C9 -71°; C10-C11-S12-O13 55°; C11-S12-C15-C16 76°,0.86
5,C1-P2-C4-Si5 -176°; P2-C4-Si5-C6 -57°; C4-Si5-C8-C9 -79°; C10-C11-S12-O13 54°; C11-S12-C15-C16 76°,1.21

**C=C[C@@H](O)OC(=O)CCC(=O)O**

conformer,shape,relative energy (kcal/mol)
1,C1-C2-C3-O4 9°; C2-C3-O4-H17 -171°; C2-C3-O5-C6 173°; C3-O5-C6-O7 3°; O5-C6-C8-C9 160°; hydrogen bond O4-H···O7 2.16 Å,0.00
2,C1-C2-C3-O4 126°; C2-C3-O4-H17 -174°; C2-C3-O5-C6 174°; C3-O5-C6-O7 2°; O5-C6-C8-C9 -173°; hydrogen bond O4-H···O7 2.16 Å,0.65
3,C1-C2-C3-O4 129°; C2-C3-O4-H17 -173°; C2-C3-O5-C6 174°; C3-O5-C6-O7 6°; O5-C6-C8-C9 26°; hydrogen bond O4-H···O7 2.13 Å,1.13
4,C1-C2-C3-O4 126°; C2-C3-O4-H17 -172°; C2-C3-O5-C6 175°; C3-O5-C6-O7 2°; O5-C6-C8-C9 -178°; hydrogen bond O4-H···O7 2.15 Å,1.38
5,C1-C2-C3-O4 -134°; C2-C3-O4-H17 -170°; C2-C3-O5-C6 173°; C3-O5-C6-O7 5°; O5-C6-C8-C9 23°; hydrogen bond O4-H···O7 2.15 Å,1.41